# Calculated bonds broken and formed (isolated molecules, 298.15 K, bond dissociation enthalpies in kJ/mol, from a machine-learned potential, ±2 kJ/mol)

CCCNC(=O)c1cccc(Br)c1 + methane (C) → CC(C)CNC(=O)c1cccc(Br)c1 + hydrogen ([H][H]); broken C-H in CCCNC(=O)c1cccc(Br)c1 415.6, C-H in methane (C) 438.0; formed C-C in CC(C)CNC(=O)c1cccc(Br)c1 373.9, H-H in hydrogen ([H][H]) 435.4; ΔH 853.6 - 809.3 = 44.3 kJ/mol

CCCNC(=O)c1cccc(C)c1 + bromine (BrBr) → hydrogen bromide (Br) + Cc1cccc(C(=O)NCCCBr)c1; broken H-C in CCCNC(=O)c1cccc(C)c1 424.6, Br-Br in bromine (BrBr) 192.5; formed H-Br in hydrogen bromide (Br) 364.7, C-Br in Cc1cccc(C(=O)NCCCBr)c1 299.3; ΔH 617.1 - 664.0 = -46.9 kJ/mol